**Isomers (computed, gas phase, 298.15 K, from a machine-learned potential, ±0.4 kcal/mol)**

C12H11BrN10O:

isomer: enthalpy above the lowest of these (kcal/mol)
C#Cc1nc(/N=C(\OCBr)c2nc(CNN)c3[nH]cnc3n2)n[nH]1: 4.1
C#Cc1nc(/N=C(/OCBr)c2nc(CNN)c3[nH]cnc3n2)n[nH]1: 0.0

C4H5NO7:

COC(=O)CC(=O)OO[N+](=O)[O-]: 85.6
CC(=O)OCC(=O)OO[N+](=O)[O-]: 83.4
O=C(O)CCC(=O)OO[N+](=O)[O-]: 70.6
O=C(O)[C@H](O)C(=O)OC[N+](=O)[O-]: 1.5
O=C(O)COC(=O)[C@H](O)[N+](=O)[O-]: 0.0